One bond to hydrogen stretched or pressed, calculated positions (Å) and forces (eV/Å, ±0.009). Atoms in the order of the SMILES, hydrogens last

molecule                      bond    relaxed length (Å)  length (Å)  force on H, away from its neighbour (eV/Å)  energy above the relaxed shape (eV)
C[Si](C)(C)/C=C\O             C3–H11  1.091               0.959       6.385                                       0.368
CN(CC(=O)O)C(=O)CCl           C3–H14  1.090               1.307       -3.945                                      0.527
C=C/C=C(/C(=O)C(C)(C)C)N(C)C  C1–H14  1.082               1.191       -2.773                                      0.167

**C[Si](C)(C)/C=C\O**

Positions:
C1 0.813 -1.514 -0.815
Si2 0.129 0.183 -0.444
C3 1.028 1.468 -1.460
C4 -1.697 0.219 -0.836
C5 0.403 0.605 1.352
C6 -0.085 -0.092 2.379
O7 -0.852 -1.209 2.181
H8 1.875 -1.569 -0.574
H9 0.692 -1.764 -1.870
H10 0.295 -2.269 -0.224
H11 1.969 1.458 -1.273
H12 0.655 2.470 -1.248
H13 0.900 1.283 -2.528
H14 -2.223 -0.524 -0.236
H15 -1.878 -0.001 -1.889
H16 -2.128 1.196 -0.615
H17 0.998 1.467 1.631
H18 0.089 0.167 3.417
H19 -1.111 -1.571 3.028

Forces:
C1 0.019 0.010 0.004
Si2 -0.103 0.028 -0.033
C3 -5.957 0.067 -1.226
C4 -0.001 -0.025 0.000
C5 0.004 -0.019 -0.004
C6 0.008 -0.009 -0.009
O7 0.013 0.024 -0.027
H8 -0.005 -0.007 -0.009
H9 -0.003 0.001 -0.003
H10 0.002 -0.001 0.008
H11 6.259 -0.076 1.261
H12 -0.114 0.001 -0.018
H13 -0.109 -0.001 0.006
H14 -0.011 0.003 -0.004
H15 0.008 0.002 0.020
H16 0.005 0.007 -0.006
H17 -0.001 0.006 0.008
H18 -0.008 0.001 0.005
H19 -0.006 -0.008 0.028

**CN(CC(=O)O)C(=O)CCl**

Positions:
C1 0.438 -1.548 -0.037
N2 -0.287 -0.328 0.265
C3 -1.215 0.133 -0.732
C4 -0.512 0.847 -1.867
O5 0.676 0.982 -1.974
O6 -1.400 1.306 -2.765
C7 0.113 0.597 1.180
O8 -0.370 1.716 1.228
C9 1.187 0.200 2.174
Cl10 0.618 -1.062 3.299
H11 0.971 -1.901 0.839
H12 1.140 -1.393 -0.859
H13 -0.275 -2.321 -0.318
H14 -1.880 -0.880 -1.223
H15 -1.922 0.826 -0.285
H16 -0.892 1.754 -3.453
H17 1.417 1.080 2.761
H18 2.083 -0.173 1.686

Forces:
C1 0.063 -0.038 0.007
N2 -0.141 -0.152 -0.210
C3 -1.620 -2.647 -1.174
C4 -0.158 -0.215 -0.133
O5 0.035 0.004 0.042
O6 0.005 0.031 0.002
C7 -0.060 0.050 0.034
O8 0.009 -0.020 -0.013
C9 0.022 -0.015 -0.005
Cl10 -0.003 0.002 0.004
H11 0.004 0.011 -0.003
H12 -0.025 -0.002 0.018
H13 -0.004 0.031 -0.002
H14 2.004 3.069 1.459
H15 -0.117 -0.124 -0.042
H16 -0.003 0.001 0.015
H17 -0.002 0.007 0.002
H18 -0.010 0.006 0.001

**C=C/C=C(/C(=O)C(C)(C)C)N(C)C**

Positions:
C1 3.169 1.226 2.107
C2 2.421 0.246 1.580
C3 1.178 0.496 0.881
C4 0.343 -0.472 0.447
C5 -0.983 -0.146 -0.182
O6 -1.932 -0.849 0.118
C7 -1.171 1.010 -1.177
C8 -1.551 2.277 -0.401
C9 -2.341 0.645 -2.094
C10 0.069 1.252 -2.038
N11 0.624 -1.830 0.725
C12 0.182 -2.788 -0.276
C13 0.270 -2.258 2.074
H14 2.827 2.365 2.045
H15 4.104 1.014 2.603
H16 2.743 -0.785 1.647
H17 0.905 1.530 0.728
H18 -2.445 2.103 0.197
H19 -0.757 2.616 0.263
H20 -1.761 3.082 -1.107
H21 -2.516 1.461 -2.795
H22 -3.247 0.469 -1.520
H23 -2.123 -0.258 -2.664
H24 -0.171 1.986 -2.809
H25 0.383 0.334 -2.537
H26 0.914 1.626 -1.466
H27 0.422 -2.414 -1.270
H28 -0.891 -2.998 -0.228
H29 0.730 -3.718 -0.126
H30 -0.813 -2.346 2.203
H31 0.727 -3.229 2.267
H32 0.656 -1.545 2.799

Forces:
C1 -0.739 2.417 -0.139
C2 -0.051 0.135 -0.017
C3 -0.024 -0.017 -0.010
C4 -0.004 -0.027 0.000
C5 0.005 0.032 -0.007
O6 -0.007 -0.018 0.007
C7 -0.029 0.003 -0.005
C8 0.007 0.005 0.003
C9 -0.011 -0.027 0.028
C10 0.016 0.010 -0.007
N11 0.007 -0.009 0.011
C12 -0.012 0.006 -0.004
C13 0.040 -0.007 0.003
H14 0.793 -2.654 0.140
H15 -0.009 0.102 0.009
H16 0.015 0.024 0.010
H17 0.013 0.005 0.006
H18 0.008 0.000 -0.004
H19 -0.001 0.004 -0.002
H20 -0.003 -0.007 0.006
H21 0.001 0.017 -0.011
H22 0.011 0.004 -0.009
H23 0.002 0.003 0.000
H24 0.001 -0.009 0.004
H25 0.002 -0.002 -0.003
H26 -0.002 0.000 -0.003
H27 0.005 0.002 -0.003
H28 0.000 0.002 0.001
H29 0.005 -0.002 0.004
H30 -0.027 0.002 0.002
H31 -0.006 0.018 -0.003
H32 -0.004 -0.010 -0.008